**Proton affinities of O=C1OC(Cc2ccccc2)CC1Cl (computed, gas phase, 298.15 K, from a machine-learned potential, ±2 kJ/mol)**

| ion formed | atom | proton affinity (kJ/mol) |
| --- | --- | --- |
| [OH+]=C1OC(Cc2ccccc2)CC1Cl | O | 847 |
| O=C1[OH+]C(Cc2ccccc2)CC1Cl | O | 773 |